Heats of reaction, computed (gas phase, 298.15 K, ±0.03 eV)

| reaction | reaction enthalpy (eV) | ΔG (eV) | log10 K |
| --- | --- | --- | --- |
| CNC(=O)CC1CCC(c2cccs2)C1 + O → O=C(O)CC1CCC(c2cccs2)C1 + CN | 0.261 | 0.215 | -3.6 |
| CC(=O)O + CC1CCC(c2cccs2)C1 → O=C(O)CC1CCC(c2cccs2)C1 + C | -0.126 | -0.022 | 0.4 |
| CC1CCC(c2cccs2)C1 + O=C=O → O=C(O)CC1CCC(c2cccs2)C1 | 0.268 | 0.719 | -12.2 |
| CCC1CCC(c2cccs2)C1 + O=CO → O=C(O)CC1CCC(c2cccs2)C1 + C | -0.441 | -0.356 | 6.0 |
| O=C(O)CC1CCC(c2sccc2Cl)C1 + Cl → O=C(O)CC1CCC(c2cccs2)C1 + ClCl | 1.246 | 1.217 | -20.6 |
| O=C(O)CC1CCC(Cl)(c2cccs2)C1 + Cl → O=C(O)CC1CCC(c2cccs2)C1 + ClCl | 1.384 | 1.323 | -22.4 |
| O=C(O)CC1CCC(c2cccs2)C1Cl + Cl → O=C(O)CC1CCC(c2cccs2)C1 + ClCl | 1.386 | 1.326 | -22.4 |
| COC(=O)CC1CCC(c2cccs2)C1 + O → O=C(O)CC1CCC(c2cccs2)C1 + CO | 0.207 | 0.143 | -2.4 |
| O=C(O)CC1CCC(c2ccnc([N+](=O)[O-])c2)C1 + O → O=C(O)CC1CCC(c2ccncc2)C1 + O[N+](=O)[O-] | 1.281 | 1.204 | -20.4 |
| O=C(O)CC1CCC(c2ccncc2[N+](=O)[O-])C1 + O → O=C(O)CC1CCC(c2ccncc2)C1 + O[N+](=O)[O-] | 1.138 | 1.076 | -18.2 |
| O=C(O)CC1CCC(c2ccncc2)C1Cl + Cl → O=C(O)CC1CCC(c2ccncc2)C1 + ClCl | 1.392 | 1.355 | -22.9 |
| O=C(O)CC1CCC(c2ccnc(Cl)c2)C1 + Cl → O=C(O)CC1CCC(c2ccncc2)C1 + ClCl | 1.347 | 1.302 | -22.0 |
| CNC(=O)CC1CCC(c2ccncc2)C1 + O → O=C(O)CC1CCC(c2ccncc2)C1 + CN | 0.283 | 0.230 | -3.9 |
| CC(=O)O + CC1CCC(c2ccncc2)C1 → O=C(O)CC1CCC(c2ccncc2)C1 + C | -0.117 | 0.012 | -0.2 |
| CCC1CCC(c2ccncc2)C1 + O=CO → O=C(O)CC1CCC(c2ccncc2)C1 + C | -0.444 | -0.349 | 5.9 |
| O=C(O)CC1CC(Cl)C(c2ccncc2)C1 + Cl → O=C(O)CC1CCC(c2ccncc2)C1 + ClCl | 1.333 | 1.286 | -21.7 |
| O=C(O)C1CCC(C(O)O)C1 → O=CC1CCC(C(=O)O)C1 + O | 0.408 | -0.136 | 2.3 |
| O=CC1CCC(C(=O)O)C1Cl + Cl → O=CC1CCC(C(=O)O)C1 + ClCl | 1.263 | 1.246 | -21.1 |
| CNC(=O)C1CCC(C=O)C1 + O → O=CC1CCC(C(=O)O)C1 + CN | 0.341 | 0.282 | -4.8 |
| O=CC1CCCC1 + O=C=O → O=CC1CCC(C(=O)O)C1 | 0.214 | 0.690 | -11.7 |
| O=CC1CC(Cl)C(C(=O)O)C1 + Cl → O=CC1CCC(C(=O)O)C1 + ClCl | 1.310 | 1.277 | -21.6 |
| C=O + CC1CCC(C(=O)O)C1 → O=CC1CCC(C(=O)O)C1 + C | -0.465 | -0.410 | 6.9 |
| COC(O)C1CCC(C(=O)O)C1 → O=CC1CCC(C(=O)O)C1 + CO | 0.528 | -0.040 | 0.7 |
| O=C(O)C1CCC(CO)C1 → O=CC1CCC(C(=O)O)C1 + [H][H] | 0.716 | 0.332 | -5.6 |
| ON=CC1CCC(C2CCC2)C1 + O → O=CC1CCC(C2CCC2)C1 + NO | 0.542 | 0.476 | -8.0 |
| COC(O)C1CCC(C2CCC2)C1 → O=CC1CCC(C2CCC2)C1 + CO | 0.464 | -0.107 | 1.8 |
| O=CC1CCC(C2CCC2Cl)C1 + Cl → O=CC1CCC(C2CCC2)C1 + ClCl | 1.440 | 1.420 | -24.0 |
| OC(O)C1CCC(C2CCC2)C1 → O=CC1CCC(C2CCC2)C1 + O | 0.283 | -0.224 | 3.8 |
| CCCCC1CCC(C=O)C1 → O=CC1CCC(C2CCC2)C1 + [H][H] | 1.447 | 1.157 | -19.5 |
| O=C(O)C1CCC(C2CCC2)C1 + O → O=CC1CCC(C2CCC2)C1 + OO | 3.834 | 3.770 | -63.7 |
| CCC(C)C1CCC(C=O)C1 → O=CC1CCC(C2CCC2)C1 + [H][H] | 1.473 | 1.146 | -19.4 |
| C=O + CC1CCC(C2CCC2)C1 → O=CC1CCC(C2CCC2)C1 + C | -0.486 | -0.430 | 7.3 |